**Calculated molecules in contact (gas phase, best geometry found, against the relaxed molecules far apart, ±0.1 kcal/mol)**

pair: energy gained on contact (kcal/mol); closest contact
- N#CC[C@@H](N)O with c1cnc[nH]1: 12.3; H···N 1.82 Å
- fluoromethane (CF) with bromomethane (CBr): 2.6; F···H 2.35 Å
- O=CCC(=O)F with acetaldehyde (CC=O): 6.8; H···O 2.41 Å
- C/N=C/C#N with acetylene (C#C): 3.0; N···H 2.39 Å